**Computed isomers of C9H11F3N2O2 (gas phase, 298.15 K, ±1.1 kJ/mol)**

isomer	relative enthalpy (kJ/mol)
FC(F)(F)O[C@@H]1NCC[C@@H]1Nc1ccoc1	0
FC(F)(F)O[C@@H]1NCC[C@H]1Nc1ccoc1	2